Relaxed molecules: calculated positions (nm); atoms in the order of the SMILES, hydrogens last

**CC(C)/C=C(/[SiH3])C1CC1**

Bonds of each atom but hydrogen, with their lengths:
C1: C2 0.1529, H10 0.1091, H11 0.1091, H12 0.1089
C2: C1 0.1529, C3 0.1528, C4 0.1500, H13 0.1090
C3: C2 0.1528, H14 0.1090, H15 0.1090, H16 0.1092
C4: C2 0.1500, C5 0.1344, H17 0.1090
C5: C4 0.1344, Si6 0.1858, C7 0.1498
Si6: C5 0.1858, H18 0.1479, H19 0.1477, H20 0.1479
C7: C5 0.1498, C8 0.1504, C9 0.1507, H21 0.1084
C8: C7 0.1504, C9 0.1503, H22 0.1079, H23 0.1080
C9: C7 0.1507, C8 0.1503, H24 0.1080, H25 0.1079

Double bond: C4=C5

C1: at (-0.0285, -0.0991, -0.2363)
C2: at (-0.1011, -0.0458, -0.1128)
C3: at (-0.2443, -0.0062, -0.1483)
C4: at (-0.0281, 0.0730, -0.0574)
C5: at (0.0323, 0.0839, 0.0622)
Si6: at (0.1118, 0.2450, 0.1098)
C7: at (0.0359, -0.0276, 0.1621)
C8: at (0.0945, -0.1618, 0.1278)
C9: at (0.1675, -0.0702, 0.2220)
H10: at (-0.0824, -0.1837, -0.2792)
H11: at (-0.0215, -0.0215, -0.3127)
H12: at (0.0726, -0.1313, -0.2120)
H13: at (-0.1041, -0.1241, -0.0370)
H14: at (-0.2979, 0.0308, -0.0609)
H15: at (-0.2989, -0.0914, -0.1887)
H16: at (-0.2445, 0.0727, -0.2238)
H17: at (-0.0265, 0.1593, -0.1240)
H18: at (0.2586, 0.2315, 0.1219)
H19: at (0.0819, 0.3468, 0.0070)
H20: at (0.0613, 0.2911, 0.2409)
H21: at (-0.0479, -0.0294, 0.2308)
H22: at (0.0476, -0.2500, 0.1687)
H23: at (0.1352, -0.1736, 0.0285)
H24: at (0.2566, -0.0220, 0.1847)
H25: at (0.1699, -0.0962, 0.3267)

**NCc1cc(B(O)O)no1**

Bonds of each atom but hydrogen, with their lengths:
N1: C2 0.1458, H11 0.1011, H12 0.1013
C2: N1 0.1458, C3 0.1492, H13 0.1090, H14 0.1088
C3: C2 0.1492, C4 0.1355, O10 0.1350
C4: C3 0.1355, C5 0.1425, H15 0.1075
C5: C4 0.1425, B6 0.1566, N9 0.1314
B6: C5 0.1566, O7 0.1357, O8 0.1356
O7: B6 0.1357, H16 0.0961
O8: B6 0.1356, H17 0.0960
N9: C5 0.1314, O10 0.1388
O10: C3 0.1350, N9 0.1388

Aromatic bonds: C3:C4, C3:O10, C4:C5, C5:N9, N9:O10

N1: at (0.1881, -0.2758, -0.0173)
C2: at (0.0525, -0.2447, 0.0263)
C3: at (0.0187, -0.0994, 0.0293)
C4: at (-0.0658, -0.0207, -0.0416)
C5: at (-0.0447, 0.1101, 0.0108)
B6: at (-0.1094, 0.2483, -0.0244)
O7: at (-0.0739, 0.3612, 0.0419)
O8: at (-0.2020, 0.2525, -0.1234)
N9: at (0.0462, 0.1079, 0.1056)
O10: at (0.0868, -0.0242, 0.1183)
H11: at (0.2049, -0.2367, -0.1090)
H12: at (0.2550, -0.2327, 0.0453)
H13: at (0.0384, -0.2865, 0.1260)
H14: at (-0.0183, -0.2944, -0.0397)
H15: at (-0.1338, -0.0500, -0.1195)
H16: at (-0.0075, 0.3434, 0.1090)
H17: at (-0.2352, 0.3414, -0.1378)

**[SiH3]C[C@H](Br)C1CC1**

Bonds of each atom but hydrogen, with their lengths:
Si1: C2 0.1881, H8 0.1478, H9 0.1476, H10 0.1474
C2: Si1 0.1881, C3 0.1516, H11 0.1094, H12 0.1092
C3: C2 0.1516, Br4 0.1980, C5 0.1493, H13 0.1089
Br4: C3 0.1980
C5: C3 0.1493, C6 0.1495, C7 0.1510, H14 0.1082
C6: C5 0.1495, C7 0.1502, H15 0.1079, H16 0.1081
C7: C5 0.1510, C6 0.1502, H17 0.1081, H18 0.1079

Si1: at (0.1022, 0.1309, 0.1568)
C2: at (0.0540, -0.0509, 0.1536)
C3: at (-0.0474, -0.0865, 0.0467)
Br4: at (-0.0940, -0.2782, 0.0631)
C5: at (-0.0013, -0.0598, -0.0928)
C6: at (-0.1020, -0.0509, -0.2030)
C7: at (-0.0347, 0.0741, -0.1541)
H8: at (-0.0190, 0.2154, 0.1561)
H9: at (0.1778, 0.1569, 0.2809)
H10: at (0.1864, 0.1674, 0.0414)
H11: at (0.1444, -0.1108, 0.1395)
H12: at (0.0145, -0.0770, 0.2520)
H13: at (-0.1425, -0.0366, 0.0647)
H14: at (0.0952, -0.1020, -0.1175)
H15: at (-0.0741, -0.0893, -0.2999)
H16: at (-0.2055, -0.0662, -0.1759)
H17: at (-0.0937, 0.1429, -0.0952)
H18: at (0.0399, 0.1205, -0.2167)

**N[C@H](O)C(=O)NCC(F)F**

Bonds of each atom but hydrogen, with their lengths:
N1: C2 0.1438, H11 0.1010, H12 0.1014
C2: N1 0.1438, O3 0.1403, C4 0.1530, H13 0.1095
O3: C2 0.1403, H14 0.0968
C4: C2 0.1530, O5 0.1223, N6 0.1345
O5: C4 0.1223
N6: C4 0.1345, C7 0.1441, H15 0.1007
C7: N6 0.1441, C8 0.1510, H16 0.1087, H17 0.1088
C8: C7 0.1510, F9 0.1360, F10 0.1357, H18 0.1088
F9: C8 0.1360
F10: C8 0.1357

Double bond: C4=O5

N1: at (-0.1605, 0.0449, -0.1738)
C2: at (-0.1847, -0.0437, -0.0631)
O3: at (-0.2954, -0.0068, 0.0148)
C4: at (-0.0619, -0.0512, 0.0278)
O5: at (-0.0750, -0.0674, 0.1483)
N6: at (0.0570, -0.0432, -0.0346)
C7: at (0.1803, -0.0520, 0.0395)
C8: at (0.2148, 0.0792, 0.1058)
F9: at (0.2343, 0.1746, 0.0109)
F10: at (0.3316, 0.0648, 0.1733)
H11: at (-0.2339, 0.0351, -0.2425)
H12: at (-0.1627, 0.1409, -0.1413)
H13: at (-0.1996, -0.1439, -0.1047)
H14: at (-0.2699, -0.0247, 0.1065)
H15: at (0.0557, -0.0141, -0.1310)
H16: at (0.1701, -0.1278, 0.1168)
H17: at (0.2616, -0.0790, -0.0276)
H18: at (0.1384, 0.1146, 0.1747)